Conformers (computed, gas phase, atoms numbered as in the SMILES, hydrogens last, ±0.4 kJ/mol)

**N#C[C@@H]1C[C@H]1/C=C/C1CCC1**

{"conformer": "1", "shape": "C4-C5-C6-C7 -23°; C6-C7-C8-C9 129°", "delta_e_kj_per_mol": 0.0}
{"conformer": "2", "shape": "C4-C5-C6-C7 -24°; C6-C7-C8-C9 -8°", "delta_e_kj_per_mol": 1.7}
{"conformer": "3", "shape": "C4-C5-C6-C7 -23°; C6-C7-C8-C9 117°", "delta_e_kj_per_mol": 1.7}
{"conformer": "4", "shape": "C4-C5-C6-C7 97°; C6-C7-C8-C9 116°", "delta_e_kj_per_mol": 3.2}

**N#C[C@@H]1C[C@H]1/C=C\C1CCC1**

{"conformer": "1", "shape": "C4-C5-C6-C7 -146°; C6-C7-C8-C9 132°", "delta_e_kj_per_mol": 0.0}
{"conformer": "2", "shape": "C4-C5-C6-C7 -50°; C6-C7-C8-C9 121°", "delta_e_kj_per_mol": 5.2}
{"conformer": "3", "shape": "C4-C5-C6-C7 131°; C6-C7-C8-C9 51°", "delta_e_kj_per_mol": 7.4}
{"conformer": "4", "shape": "C4-C5-C6-C7 -155°; C6-C7-C8-C9 -68°", "delta_e_kj_per_mol": 7.5}

**NCNC(=S)NC(F)(F)F**

{"conformer": "1", "shape": "H11-N1-C2-N3 -58°; N1-C2-N3-C4 -74°; C2-N3-C4-S5 1°; N3-C4-N6-C7 29°; C4-N6-C7-F8 -69°", "delta_e_kj_per_mol": 0.0}
{"conformer": "2", "shape": "H11-N1-C2-N3 -64°; N1-C2-N3-C4 74°; C2-N3-C4-S5 2°; N3-C4-N6-C7 28°; C4-N6-C7-F8 173°", "delta_e_kj_per_mol": 1.1}
{"conformer": "3", "shape": "H11-N1-C2-N3 -89°; N1-C2-N3-C4 169°; C2-N3-C4-S5 1°; N3-C4-N6-C7 31°; C4-N6-C7-F8 171°", "delta_e_kj_per_mol": 7.6}
{"conformer": "4", "shape": "H11-N1-C2-N3 -60°; N1-C2-N3-C4 170°; C2-N3-C4-S5 1°; N3-C4-N6-C7 29°; C4-N6-C7-F8 51°", "delta_e_kj_per_mol": 10.0}
{"conformer": "5", "shape": "H11-N1-C2-N3 173°; N1-C2-N3-C4 -71°; C2-N3-C4-S5 -159°; N3-C4-N6-C7 176°; C4-N6-C7-F8 63°; hydrogen bond N6-H···N1 1.99 Å", "delta_e_kj_per_mol": 11.4}

**O[C@@H]([SiH3])CC1CCC1**

{"conformer": "1", "shape": "H9-O1-C2-Si3 61°; O1-C2-C4-C5 63°; C2-C4-C5-C6 68°", "delta_e_kj_per_mol": 0.0}
{"conformer": "2", "shape": "H9-O1-C2-Si3 -177°; O1-C2-C4-C5 177°; C2-C4-C5-C6 -63°", "delta_e_kj_per_mol": 1.1}
{"conformer": "3", "shape": "H9-O1-C2-Si3 59°; O1-C2-C4-C5 176°; C2-C4-C5-C6 -65°", "delta_e_kj_per_mol": 1.6}
{"conformer": "4", "shape": "H9-O1-C2-Si3 -65°; O1-C2-C4-C5 -71°; C2-C4-C5-C6 174°", "delta_e_kj_per_mol": 2.1}
{"conformer": "5", "shape": "H9-O1-C2-Si3 59°; O1-C2-C4-C5 64°; C2-C4-C5-C6 -73°", "delta_e_kj_per_mol": 2.9}

**C=Cc1cc([N+](=O)[O-])no1**

{"conformer": "1", "shape": "C1-C2-C3-C4 180°; C4-C5-N6-O7 -180°", "delta_e_kj_per_mol": 0.0}
{"conformer": "2", "shape": "C1-C2-C3-C4 0°; C4-C5-N6-O7 -1°", "delta_e_kj_per_mol": 2.8}

**CS(=O)(=O)[C@@H]1CCSC[C@@H]1C(=O)O**

{"conformer": "1", "shape": "C1-S2-C5-C6 35°; C9-C10-C11-O12 53°; C10-C11-O13-H25 -179°; S2 on C5 equatorial; C11 on C10 axial", "delta_e_kj_per_mol": 0.0}
{"conformer": "2", "shape": "C1-S2-C5-C6 -178°; C9-C10-C11-O12 129°; C10-C11-O13-H25 -174°", "delta_e_kj_per_mol": 10.3}
{"conformer": "3", "shape": "C1-S2-C5-C6 -131°; C9-C10-C11-O12 -169°; C10-C11-O13-H25 178°", "delta_e_kj_per_mol": 11.3}
{"conformer": "4", "shape": "C1-S2-C5-C6 73°; C9-C10-C11-O12 -25°; C10-C11-O13-H25 174°", "delta_e_kj_per_mol": 11.8}
{"conformer": "5", "shape": "C1-S2-C5-C6 -58°; C9-C10-C11-O12 -59°; C10-C11-O13-H25 177°", "delta_e_kj_per_mol": 13.8}